A molecule relaxed and distorted: calculated positions (Å); atoms in the order of the SMILES, hydrogens last

# O=CC[C@H](Cl)N=O

0.85 eV higher:
atom,x (Å),y (Å),z (Å)
O1,-0.28,-1.75,1.13
C2,-0.94,-0.72,0.89
C3,-0.41,0.44,0.34
C4,1.00,0.28,-0.33
Cl5,1.74,1.86,-0.70
N6,0.88,-0.49,-1.62
O7,-0.17,-0.84,-1.89
H8,-2.00,-0.79,1.11
H9,-0.27,1.24,1.12
H10,-1.13,0.92,-0.37
H11,1.55,-0.31,0.22

Relaxed:
atom,x (Å),y (Å),z (Å)
O1,-0.27,-1.74,1.11
C2,-0.94,-0.77,0.90
C3,-0.39,0.52,0.33
C4,0.95,0.31,-0.32
Cl5,1.73,1.83,-0.75
N6,0.89,-0.46,-1.63
O7,-0.22,-0.85,-1.89
H8,-2.01,-0.75,1.15
H9,-0.28,1.22,1.16
H10,-1.10,0.95,-0.37
H11,1.64,-0.26,0.30